Torsional energies of FC(F)c1cc[nH]n1 (calculated, isolated molecules, the rest relaxed at each angle, atoms numbered as in the SMILES, hydrogens last, from a machine-learned potential, ±0.004 eV)

{"f1_c2_c4_c5_angle_degrees": -165, "relative_energy_ev": 0.105}
{"f1_c2_c4_c5_angle_degrees": -150, "relative_energy_ev": 0.088}
{"f1_c2_c4_c5_angle_degrees": -135, "relative_energy_ev": 0.072}
{"f1_c2_c4_c5_angle_degrees": -120, "relative_energy_ev": 0.055}
{"f1_c2_c4_c5_angle_degrees": -105, "relative_energy_ev": 0.037}
{"f1_c2_c4_c5_angle_degrees": -90, "relative_energy_ev": 0.019}
{"f1_c2_c4_c5_angle_degrees": -75, "relative_energy_ev": 0.005}
{"f1_c2_c4_c5_angle_degrees": -60, "relative_energy_ev": 0.000}
{"f1_c2_c4_c5_angle_degrees": -45, "relative_energy_ev": 0.004}
{"f1_c2_c4_c5_angle_degrees": -30, "relative_energy_ev": 0.016}
{"f1_c2_c4_c5_angle_degrees": -15, "relative_energy_ev": 0.034}
{"f1_c2_c4_c5_angle_degrees": 0, "relative_energy_ev": 0.053}
{"f1_c2_c4_c5_angle_degrees": 15, "relative_energy_ev": 0.034}
{"f1_c2_c4_c5_angle_degrees": 30, "relative_energy_ev": 0.016}
{"f1_c2_c4_c5_angle_degrees": 45, "relative_energy_ev": 0.004}
{"f1_c2_c4_c5_angle_degrees": 60, "relative_energy_ev": 0.000}
{"f1_c2_c4_c5_angle_degrees": 75, "relative_energy_ev": 0.005}
{"f1_c2_c4_c5_angle_degrees": 90, "relative_energy_ev": 0.019}
{"f1_c2_c4_c5_angle_degrees": 105, "relative_energy_ev": 0.037}
{"f1_c2_c4_c5_angle_degrees": 120, "relative_energy_ev": 0.055}
{"f1_c2_c4_c5_angle_degrees": 135, "relative_energy_ev": 0.072}
{"f1_c2_c4_c5_angle_degrees": 150, "relative_energy_ev": 0.088}
{"f1_c2_c4_c5_angle_degrees": 165, "relative_energy_ev": 0.105}
{"f1_c2_c4_c5_angle_degrees": 180, "relative_energy_ev": 0.119}